# Bonds broken and formed (computed, isolated molecules, 298.15 K, bond dissociation enthalpies in kJ/mol, machine-learned potential, ±2 kJ/mol)

CC(CC(N)=O)[N+](=O)[O-] + O -> CC(CC(=O)O)[N+](=O)[O-] + N; broken C-N in CC(CC(N)=O)[N+](=O)[O-] 421.6, O-H in O 496.4; formed C-O in CC(CC(=O)O)[N+](=O)[O-] 463.1, N-H in N 448.6; ΔH 918.0 - 911.7 = 6.3 kJ/mol